**Bond lengths and angles (computed, isolated molecules, atoms numbered as in the SMILES, hydrogens last)**

C1CC[C@H]2N[C@H]3NCNC[C@H]3[C@H]2C1:

bond: length (Å)
C1-C2: 1.523
C2-C3: 1.522
C3-C4: 1.530
C4-N5: 1.471
N5-C6: 1.456
C6-N7: 1.452
N7-C8: 1.459
C8-N9: 1.455
N9-C10: 1.461
C10-C11: 1.530
C11-C12: 1.530
C12-C13: 1.532
C13-C1: 1.525
C12-C4: 1.551
C11-C6: 1.536
C1-H14: 1.093
C1-H15: 1.091
C2-H16: 1.091
C2-H17: 1.095
C3-H18: 1.091
C3-H19: 1.092
C4-H20: 1.096
N5-H21: 1.009
C6-H22: 1.099
N7-H23: 1.012
C8-H24: 1.089
C8-H25: 1.088
N9-H26: 1.014
C10-H27: 1.089
C10-H28: 1.091
C11-H29: 1.094
C12-H30: 1.094
C13-H31: 1.093
C13-H32: 1.094

angle: value (degrees)
C2-C1-C13: 110.2
C1-C2-C3: 109.6
C2-C3-C4: 112.6
C3-C4-N5: 110.6
C3-C4-C12: 115.4
N5-C4-C12: 103.8
C4-N5-C6: 110.0
N5-C6-N7: 110.4
N5-C6-C11: 101.9
N7-C6-C11: 116.9
C6-N7-C8: 113.1
N7-C8-N9: 116.1
C8-N9-C10: 109.9
N9-C10-C11: 112.8

C1CC[C@H]2N[C@H]3NCNC[C@H]3[C@@H]2C1:

bond: length (Å)
C1-C2: 1.531
C2-C3: 1.533
C3-C4: 1.511
C4-N5: 1.471
N5-C6: 1.476
C6-N7: 1.464
N7-C8: 1.462
C8-N9: 1.442
N9-C10: 1.459
C10-C11: 1.527
C11-C12: 1.522
C12-C13: 1.515
C13-C1: 1.533
C12-C4: 1.522
C11-C6: 1.545
C1-H14: 1.091
C1-H15: 1.094
C2-H16: 1.094
C2-H17: 1.091
C3-H18: 1.095
C3-H19: 1.091
C4-H20: 1.098
N5-H21: 1.014
C6-H22: 1.097
N7-H23: 1.014
C8-H24: 1.099
C8-H25: 1.088
N9-H26: 1.013
C10-H27: 1.091
C10-H28: 1.093
C11-H29: 1.096
C12-H30: 1.097
C13-H31: 1.092
C13-H32: 1.095

angle: value (degrees)
C2-C1-C13: 112.6
C1-C2-C3: 112.8
C2-C3-C4: 108.0
C3-C4-N5: 116.7
C3-C4-C12: 111.6
N5-C4-C12: 105.6
C4-N5-C6: 106.7
N5-C6-N7: 109.4
N5-C6-C11: 105.8
N7-C6-C11: 109.9
C6-N7-C8: 112.3
N7-C8-N9: 111.2
C8-N9-C10: 109.8
N9-C10-C11: 114.8